Reaction energies, computed (isolated molecules, 298.15 K, ±0.03 eV)

reaction: reaction enthalpy (eV)
O=C(O)CC#CCCl + CO ⇌ COC(=O)CC#CCCl + O: -0.219
O=C(O)CC#CCCl + C ⇌ C#CCCl + CCC(=O)O: 0.149
O=C(O)CC#CCCl + [H][H] ⇌ O=C(O)CC=CCCl: -1.906
O=C(O)CC#CCCl + ClCl ⇌ O=C(O)CC#CC(Cl)Cl + Cl: -1.029
COC(=O)c1ccnc(C=O)c1 + O[N+](=O)[O-] ⇌ COC(=O)c1cc(C=O)ncc1[N+](=O)[O-] + O: -0.894
COC(=O)c1ccnc(C=O)c1 + [H][H] ⇌ COC(=O)c1ccnc(CO)c1: -0.771
COC(=O)c1ccnc(C=O)c1 + C ⇌ COC=O + Cc1ccnc(C=O)c1: 0.306
COC(=O)c1ccnc(C=O)c1 + CN ⇌ CN=Cc1cc(C(=O)OC)ccn1 + O: -0.285
CC(C)COC(=O)c1cccc(CO)c1 + ClCl ⇌ CC(C)COC(=O)c1cc(CO)ccc1Cl + Cl: -1.058
CC(C)COC(=O)c1cccc(CO)c1 + ClCl ⇌ CC(C)(Cl)COC(=O)c1cccc(CO)c1 + Cl: -1.404
CC(C)COC(=O)c1cccc(CO)c1 + C ⇌ CCC + CCOC(=O)c1cccc(CO)c1: 0.193
CC(C)COC(=O)c1cccc(CO)c1 + O[N+](=O)[O-] ⇌ CC(C)COC(=O)c1cc(CO)cc([N+](=O)[O-])c1 + O: -1.286
CN(C)c1oc(C(F)(F)F)cc1C1CC1 + [H][H] ⇌ CC(C)c1cc(C(F)(F)F)oc1N(C)C: -1.622
CN(C)c1oc(C(F)(F)F)cc1C1CC1 + [H][H] ⇌ CCCc1cc(C(F)(F)F)oc1N(C)C: -1.583
CN(C)c1oc(C(F)(F)F)cc1C1CC1 + ClCl ⇌ CN(C)c1oc(C(F)(F)F)c(Cl)c1C1CC1 + Cl: -1.103
CN(C)c1oc(C(F)(F)F)cc1C1CC1 + O[N+](=O)[O-] ⇌ CN(C)c1oc(C(F)(F)F)c([N+](=O)[O-])c1C1CC1 + O: -0.956
C=CC(OC#N)C(F)(F)F + C ⇌ C=C + CC(OC#N)C(F)(F)F: 0.079
C=CC(OC#N)C(F)(F)F + Br ⇌ CC(Br)C(OC#N)C(F)(F)F: -0.722
C=CC(OC#N)C(F)(F)F + ClCl ⇌ C=CC(Cl)(OC#N)C(F)(F)F + Cl: -1.107
C=CC(OC#N)C(F)(F)F + C ⇌ C=CC + N#COCC(F)(F)F: 0.203
COc1cncc(Br)c1 + ClCl ⇌ COc1cnc(Cl)c(Br)c1 + Cl: -1.221
COc1cncc(Br)c1 + ClCl ⇌ ClCOc1cncc(Br)c1 + Cl: -1.273
COc1cncc(Br)c1 + O[N+](=O)[O-] ⇌ COc1cc(Br)cnc1[N+](=O)[O-] + O: -1.036
COc1cncc(Br)c1 + ClCl ⇌ COc1cncc(Br)c1Cl + Cl: -1.117
CC(C)c1cccc2cc(C3CC3)[nH]c12 + [H][H] ⇌ CC(C)c1cc2cccc(C(C)C)c2[nH]1: -1.608
CC(C)c1cccc2cc(C3CC3)[nH]c12 + [H][H] ⇌ CCCc1cc2cccc(C(C)C)c2[nH]1: -1.569
CC(C)c1cccc2cc(C3CC3)[nH]c12 + ClCl ⇌ CC(C)c1cccc2cc(C3CC3Cl)[nH]c12 + Cl: -1.230
CC(C)c1cccc2cc(C3CC3)[nH]c12 + ClCl ⇌ CC(C)(Cl)c1cccc2cc(C3CC3)[nH]c12 + Cl: -1.459
COC(=O)C1CO1 + ClCl ⇌ COC(=O)C1(Cl)CO1 + Cl: -1.175
COC(=O)C1CO1 + O ⇌ COC(=O)C(O)CO: -1.141
COC(=O)C1CO1 + C ⇌ CC1CO1 + COC=O: 0.221
COC(=O)C1CO1 + ClCl ⇌ O=C(OCCl)C1CO1 + Cl: -1.210